Calculated conformers (gas phase, atoms numbered as in the SMILES, hydrogens last, from a machine-learned potential, ±0.004 eV):

**CC/C=N/CCC**

conformer: shape | energy above the lowest (eV)
1: C1-C2-C3-N4 0°; C3-N4-C5-C6 -121°; N4-C5-C6-C7 64° | 0.000
2: C1-C2-C3-N4 -119°; C3-N4-C5-C6 -120°; N4-C5-C6-C7 -176° | 0.027
3: C1-C2-C3-N4 -117°; C3-N4-C5-C6 120°; N4-C5-C6-C7 177° | 0.028
4: C1-C2-C3-N4 118°; C3-N4-C5-C6 122°; N4-C5-C6-C7 62° | 0.035
5: C1-C2-C3-N4 -118°; C3-N4-C5-C6 122°; N4-C5-C6-C7 62° | 0.036

**CC/C=N\CCC**

1: C1-C2-C3-N4 -109°; C3-N4-C5-C6 133°; N4-C5-C6-C7 -65° | 0.000
2: C1-C2-C3-N4 -92°; C3-N4-C5-C6 -113°; N4-C5-C6-C7 69° | 0.002
3: C1-C2-C3-N4 103°; C3-N4-C5-C6 -176°; N4-C5-C6-C7 -65° | 0.012
4: C1-C2-C3-N4 -84°; C3-N4-C5-C6 119°; N4-C5-C6-C7 63° | 0.027
5: C1-C2-C3-N4 -100°; C3-N4-C5-C6 -95°; N4-C5-C6-C7 -60° | 0.028

**CC/C=N/CCN**

1: C1-C2-C3-N4 -1°; C3-N4-C5-C6 -120°; N4-C5-C6-N7 64°; C5-C6-N7-H18 177° | 0.000
2: C1-C2-C3-N4 -1°; C3-N4-C5-C6 -126°; N4-C5-C6-N7 -60°; C5-C6-N7-H18 -66° | 0.021

**CC/C=N/CCO**

1: C1-C2-C3-N4 2°; C3-N4-C5-C6 131°; N4-C5-C6-O7 58°; C5-C6-O7-H18 -45°; hydrogen bond O7-H···N4 2.28 Å | 0.000
2: C1-C2-C3-N4 1°; C3-N4-C5-C6 124°; N4-C5-C6-O7 -61°; C5-C6-O7-H18 61° | 0.016
3: C1-C2-C3-N4 119°; C3-N4-C5-C6 131°; N4-C5-C6-O7 58°; C5-C6-O7-H18 -45°; hydrogen bond O7-H···N4 2.29 Å | 0.017
4: C1-C2-C3-N4 -117°; C3-N4-C5-C6 123°; N4-C5-C6-O7 -62°; C5-C6-O7-H18 61° | 0.031
5: C1-C2-C3-N4 1°; C3-N4-C5-C6 111°; N4-C5-C6-O7 -70°; C5-C6-O7-H18 169° | 0.085

**CC/C=N\CCO**

1: C1-C2-C3-N4 -106°; C3-N4-C5-C6 165°; N4-C5-C6-O7 56°; C5-C6-O7-H18 -49°; hydrogen bond O7-H···N4 2.26 Å | 0.000
2: C1-C2-C3-N4 -102°; C3-N4-C5-C6 162°; N4-C5-C6-O7 56°; C5-C6-O7-H18 -48°; hydrogen bond O7-H···N4 2.25 Å | 0.000
3: C1-C2-C3-N4 -115°; C3-N4-C5-C6 -175°; N4-C5-C6-O7 -56°; C5-C6-O7-H18 51°; hydrogen bond O7-H···N4 2.27 Å | 0.004
4: C1-C2-C3-N4 89°; C3-N4-C5-C6 112°; N4-C5-C6-O7 -64°; C5-C6-O7-H18 65° | 0.042

**CC/C=N/CCc1ccccc1**

1: C1-C2-C3-N4 2°; C3-N4-C5-C6 -107°; N4-C5-C6-C7 66°; C5-C6-C7-C8 -92° | 0.000
2: C1-C2-C3-N4 -118°; C3-N4-C5-C6 -111°; N4-C5-C6-C7 64°; C5-C6-C7-C8 -99° | 0.002
3: C1-C2-C3-N4 121°; C3-N4-C5-C6 -108°; N4-C5-C6-C7 66°; C5-C6-C7-C8 85° | 0.019
4: C1-C2-C3-N4 -117°; C3-N4-C5-C6 114°; N4-C5-C6-C7 -66°; C5-C6-C7-C8 -88° | 0.021
5: C1-C2-C3-N4 4°; C3-N4-C5-C6 -116°; N4-C5-C6-C7 -177°; C5-C6-C7-C8 -84° | 0.044